Isomers of C8H7N5O5S, computed (isolated molecules, 298.15 K, machine-learned potential, ±0.8 kcal/mol):

| isomer | relative enthalpy (kcal/mol) |
| --- | --- |
| CC(=O)c1cnc(Oc2nnc(S(C)(=O)=O)o2)nn1 | 0.0 |
| COc1cc(Oc2nnns2)n(/C=N/O)c1C(=O)O | 15.9 |
| CCOC(=O)c1nc(S(=O)(=O)c2cnncn2)no1 | 12.0 |
| Cc1ncc(Oc2nc([N+](=O)[O-])nn2C(=O)CO)s1 | 19.4 |